Bonds broken and formed (calculated, isolated molecules, 298.15 K, bond dissociation enthalpies in kJ/mol, ±2 kJ/mol)

CC(=O)OC(=N)CC(=O)O + C -> CCC(=O)O + CC(=O)OC=N
Broken: C-C in CC(=O)OC(=N)CC(=O)O 376.5, C-H in C 438.0
Formed: C-C in CCC(=O)O 362.8, C-H in CC(=O)OC=N 427.5
ΔH = 814.5 - 790.3 = 24.2 kJ/mol

CC#CCCCOc1ccccc1 + C -> Cc1ccccc1 + CC#CCCCO
Broken: C-O in CC#CCCCOc1ccccc1 426.6, C-H in C 438.0
Formed: C-C in Cc1ccccc1 431.1, O-H in CC#CCCCO 439.6
ΔH = 864.6 - 870.7 = -6.1 kJ/mol